**Reaction energies (calculated, isolated molecules, 298.15 K, machine-learned potential, ±0.7 kcal/mol)**

| reaction | reaction enthalpy (kcal/mol) | Gibbs energy of reaction (kcal/mol) |
| --- | --- | --- |
| COCC(N)CC(C)(C)C + C (methane) = CC(C)(C)CCN + CCOC | 5.4 | 2.5 |
| COCC(N)CC(C)(C)C + ClCl (chlorine) = COCC(N)(Cl)CC(C)(C)C + Cl (hydrogen chloride) | -32.7 | -31.6 |
| CC(=O)NCC(=O)N(C)CC1CC1 + O (water) = CC(=O)O (acetic acid) + CN(CC1CC1)C(=O)CN | 7.6 | 5.6 |
| CC(=O)NCC(=O)N(C)CC1CC1 + C (methane) = CCNC(C)=O + CN(C=O)CC1CC1 | 8.2 | 5.4 |
| CS(=O)C1CCC(C=O)C1=O + O (water) = CS(=O)C1CCC(C=O)C1(O)O | -7.3 | 4.7 |
| CS(=O)C1CCC(C=O)C1=O + C#N (hydrogen cyanide) = CS(=O)C1CCC(C=O)C1(O)C#N | -10.9 | 0.4 |
| NCc1ccc2c(CN)cccc2c1F + O[N+](=O)[O-] (nitric acid) = NCc1c([N+](=O)[O-])cc2c(CN)cccc2c1F + O (water) | -27.6 | -25.6 |
| NCc1ccc2c(CN)cccc2c1F + ClCl (chlorine) = NCc1ccc2c(C(N)Cl)cccc2c1F + Cl (hydrogen chloride) | -33.1 | -32.2 |